Geometry and vibrations of CN[C@@H]1C[C@@H](S)C[C@@H]2[C@H](CCN2/C=N/c2cnccn2)N1, C14H22N6S (computed, isolated molecules, Å, at the energy minimum)

Frequencies (harmonic, cm-1): 12, 19, 41, 64, 85, 96, 105, 148, 169, 174, 188, 208, 216, 240, 261, 270, 285, 303, 325, 353, 373, 387, 408, 422, 447, 504, 541, 549, 557, 581, 602, 629, 646, 722, 764, 773, 779, 812, 844, 852, 858, 864, 901, 912, 923, 931, 952, 975, 977, 994, 1020, 1021, 1032, 1037, 1067, 1079, 1093, 1110, 1129, 1146, 1156, 1158, 1175, 1175, 1200, 1213, 1216, 1229, 1237, 1254, 1259, 1280, 1290, 1303, 1313, 1320, 1326, 1344, 1354, 1359, 1371, 1384, 1391, 1398, 1401, 1415, 1425, 1462, 1478, 1482, 1488, 1495, 1501, 1504, 1505, 1510, 1528, 1530, 1558, 1621, 1663, 2689, 2933, 2942, 2967, 3019, 3035, 3039, 3043, 3061, 3073, 3077, 3091, 3096, 3113, 3117, 3122, 3130, 3171, 3188, 3197, 3539, 3558
Zero-point energy: 958.5 kJ/mol
Entropy at 298.15 K (vibrations below 60 cm^-1 counted as 60): 602.0 J/(mol K)
Rotational constants (GHz): 0.489, 0.128, 0.114

43
CN[C@@H]1C[C@@H](S)C[C@@H]2[C@H](CCN2/C=N/c2cnccn2)N1 C14H22N6S
C -0.7164 2.4981 -0.4442
H -0.2339 2.6292 -2.5518
H -0.2409 -2.3420 -2.1773
H -1.8068 -5.4936 1.0612
C 0.2684 0.1434 -0.4750
H -2.7518 3.0146 -1.5630
C -1.4500 -3.5656 1.9470
C 0.1620 2.9853 -1.5968
C 0.5233 -2.0912 -1.4379
C -2.1199 -3.3677 4.1071
S -2.2806 3.4261 -0.3787
H 2.4323 1.2572 -2.7885
H 2.6821 4.8576 -0.5020
H -0.9265 -1.1401 1.4910
N -0.0490 -1.2841 -0.3671
C -1.9096 -4.8959 1.9570
C -0.6476 -1.8304 0.6967
H -0.2252 2.7670 0.4921
H 3.0393 2.4115 -0.0679
C -0.9929 0.9986 -0.4312
N -0.8737 -3.1016 0.7686
C 0.9925 0.2182 -1.8254
C 2.1755 4.2329 0.2459
N 2.1195 2.8269 -0.1261
H 1.1699 4.6302 0.3831
H -1.5707 0.7656 0.4634
H 1.8411 -1.3959 -3.0399
C 1.5944 -1.1721 -2.0032
N -1.5542 -2.8024 3.0367
H 2.1846 3.2737 -2.1864
H 0.2199 0.3583 -2.5969
H -1.6177 0.7309 -1.2894
H -3.0195 -5.1133 4.9882
H 0.9582 0.4460 0.3179
C 1.6496 2.6096 -1.4900
H 2.7007 4.3319 1.1928
H 0.0962 4.0727 -1.6287
C -2.5712 -4.6760 4.1072
H 0.9057 -3.0222 -1.0269
N -2.4655 -5.4538 3.0204
H -2.2066 -2.7532 4.9939
H 2.5036 -1.2337 -1.4049
N 2.0114 1.2494 -1.8711